Conformers (computed, isolated molecules, atoms numbered as in the SMILES, hydrogens last, ±0.1 kcal/mol)

CS(=O)(=O)CS(=O)(=O)c1ccnnn1:

conformer: shape | energy above the lowest (kcal/mol)
1: C1-S2-C5-S6 74°; S2-C5-S6-O7 -177°; C5-S6-C9-C10 -132° | 0.00
2: C1-S2-C5-S6 -52°; S2-C5-S6-O7 -158°; C5-S6-C9-C10 -92° | 2.80
3: C1-S2-C5-S6 -157°; S2-C5-S6-O7 -45°; C5-S6-C9-C10 -134° | 2.90
4: C1-S2-C5-S6 73°; S2-C5-S6-O7 -54°; C5-S6-C9-C10 -138° | 3.49

CS(=O)(=O)CS(=O)(=O)c1nnc(NN[C@H](/C=N\O)CO)s1:

1: C1-S2-C5-S6 -71°; S2-C5-S6-O7 43°; C5-S6-C9-N10 -55°; N11-C12-N13-N14 -164°; C12-N13-N14-C15 -141°; hydrogen bond N14-H···O18 2.17 Å | 0.00
2: C1-S2-C5-S6 73°; S2-C5-S6-O7 83°; C5-S6-C9-N10 43°; N11-C12-N13-N14 -166°; C12-N13-N14-C15 -136° | 1.78
3: C1-S2-C5-S6 49°; S2-C5-S6-O7 -70°; C5-S6-C9-N10 -92°; N11-C12-N13-N14 164°; C12-N13-N14-C15 136°; hydrogen bond N14-H···O18 2.11 Å | 2.97
4: C1-S2-C5-S6 -73°; S2-C5-S6-O7 53°; C5-S6-C9-N10 -52°; N11-C12-N13-N14 -165°; C12-N13-N14-C15 -137°; hydrogen bond O20-H···O18 2.05 Å | 3.77

CS(=O)(=O)CS[C@H]1CO[C@H](OC(F)(F)F)C1:

1: C1-S2-C5-S6 60°; S2-C5-S6-C7 76°; C5-S6-C7-C8 71°; O9-C10-O11-C12 83°; C10-O11-C12-F13 61° | 0.00
2: C1-S2-C5-S6 -62°; S2-C5-S6-C7 -76°; C5-S6-C7-C8 97°; O9-C10-O11-C12 82°; C10-O11-C12-F13 60° | 0.15
3: C1-S2-C5-S6 58°; S2-C5-S6-C7 68°; C5-S6-C7-C8 54°; O9-C10-O11-C12 82°; C10-O11-C12-F13 -61° | 0.31
4: C1-S2-C5-S6 58°; S2-C5-S6-C7 88°; C5-S6-C7-C8 158°; O9-C10-O11-C12 86°; C10-O11-C12-F13 64° | 0.63
5: C1-S2-C5-S6 60°; S2-C5-S6-C7 75°; C5-S6-C7-C8 136°; O9-C10-O11-C12 132°; C10-O11-C12-F13 177° | 1.39

CS(=O)(=O)CSCNc1c(CCl)ncc2[nH]nnc12:

1: C1-S2-C5-S6 -51°; S2-C5-S6-C7 -75°; C5-S6-C7-N8 88°; S6-C7-N8-C9 62°; C7-N8-C9-C10 -160°; hydrogen bond N8-H···O3 2.09 Å | 0.00
2: C1-S2-C5-S6 -176°; S2-C5-S6-C7 -61°; C5-S6-C7-N8 -44°; S6-C7-N8-C9 -69°; C7-N8-C9-C10 164°; hydrogen bond N8-H···O4 2.15 Å | 0.37
3: C1-S2-C5-S6 63°; S2-C5-S6-C7 73°; C5-S6-C7-N8 143°; S6-C7-N8-C9 -68°; C7-N8-C9-C10 168° | 1.93
4: C1-S2-C5-S6 -172°; S2-C5-S6-C7 76°; C5-S6-C7-N8 140°; S6-C7-N8-C9 -68°; C7-N8-C9-C10 166° | 3.48

CS(=O)(=O)CSc1ccccc1:

1: C1-S2-C5-S6 -60°; S2-C5-S6-C7 -91°; C5-S6-C7-C8 -95° | 0.00
2: C1-S2-C5-S6 -59°; S2-C5-S6-C7 88°; C5-S6-C7-C8 -130° | 0.47
3: C1-S2-C5-S6 -86°; S2-C5-S6-C7 69°; C5-S6-C7-C8 69° | 1.02
4: C1-S2-C5-S6 179°; S2-C5-S6-C7 -93°; C5-S6-C7-C8 -92° | 1.77
5: C1-S2-C5-S6 -175°; S2-C5-S6-C7 91°; C5-S6-C7-C8 85° | 1.80

CS(=O)(=O)CSc1nnon1:

1: C1-S2-C5-S6 -63°; S2-C5-S6-C7 99°; C5-S6-C7-N8 177° | 0.00
2: C1-S2-C5-S6 -61°; S2-C5-S6-C7 -74°; C5-S6-C7-N8 -38° | 0.21
3: C1-S2-C5-S6 -64°; S2-C5-S6-C7 -82°; C5-S6-C7-N8 162° | 0.96
4: C1-S2-C5-S6 172°; S2-C5-S6-C7 -80°; C5-S6-C7-N8 -31° | 1.26
5: C1-S2-C5-S6 -74°; S2-C5-S6-C7 154°; C5-S6-C7-N8 -179° | 1.33